## Enthalpies of homolysis, calculated (isolated molecules, 298.15 K, machine-learned potential, ±0.02 eV)

### C=CC(OCC=CCO)C(C)(C)C

bond: radicals formed; enthalpy of homolysis (eV)
C-H: [CH]=CC(OCC=CCO)C(C)(C)C + [H] (hydrogen atom); 4.821
C-H: C=[C]C(OCC=CCO)C(C)(C)C + [H] (hydrogen atom); 4.712
C-H: C=CC(OC[C]=CCO)C(C)(C)C + [H] (hydrogen atom); 4.700
C-H: C=CC(OCC=[C]CO)C(C)(C)C + [H] (hydrogen atom); 4.687
O-H: C=CC(OCC=CC[O])C(C)(C)C + [H] (hydrogen atom); 4.573
C-H: [CH2]C(C)(C)C(C=C)OCC=CCO + [H] (hydrogen atom); 4.447
C-C: [CH]=CCOC(C=C)C(C)(C)C + [CH2]O; 4.255
C-C: [CH2]OC(C=C)C(C)(C)C + [CH]=CCO; 4.247
C-C: [CH]=C (vinyl radical) + CC(C)(C)[CH]OCC=CCO; 4.207
C-C: C=CC(OCC=CCO)[C](C)C + [CH3] (methyl radical); 3.810
C-H: C=C[C](OCC=CCO)C(C)(C)C + [H] (hydrogen atom); 3.692
C-H: C=CC(O[CH]C=CCO)C(C)(C)C + [H] (hydrogen atom); 3.478
C-O: [CH2]C=CCOC(C=C)C(C)(C)C + [OH] (hydroxyl radical); 3.434
C-H: C=CC(OCC=C[CH]O)C(C)(C)C + [H] (hydrogen atom); 3.345
C-O: C=C[CH]C(C)(C)C + [O]CC=CCO; 3.185
C-O: C=CC([O])C(C)(C)C + [CH2]C=CCO; 3.121
C-C: C=C[CH]OCC=CCO + C[C](C)C (tert-butyl radical); 3.055

### C=CC(OCC=CCO)P(C)C

C-H: [CH]=CC(OCC=CCO)P(C)C + [H] (hydrogen atom); 4.884
C-H: C=CC(OC[C]=CCO)P(C)C + [H] (hydrogen atom); 4.734
C-H: C=[C]C(OCC=CCO)P(C)C + [H] (hydrogen atom); 4.726
C-H: C=CC(OCC=[C]CO)P(C)C + [H] (hydrogen atom); 4.716
O-H: C=CC(OCC=CC[O])P(C)C + [H] (hydrogen atom); 4.554
C-C: [CH]=CCOC(C=C)P(C)C + [CH2]O; 4.276
C-H: [CH2]P(C)C(C=C)OCC=CCO + [H] (hydrogen atom); 4.270
C-C: [CH2]OC(C=C)P(C)C + [CH]=CCO; 4.262
C-C: [CH]=C (vinyl radical) + CP(C)[CH]OCC=CCO; 4.085
C-H: C=C[C](OCC=CCO)P(C)C + [H] (hydrogen atom); 3.594
C-H: C=CC(O[CH]C=CCO)P(C)C + [H] (hydrogen atom); 3.478
C-O: [CH2]C=CCOC(C=C)P(C)C + [OH] (hydroxyl radical); 3.445
C-H: C=CC(OCC=C[CH]O)P(C)C + [H] (hydrogen atom); 3.366
C-P: C=CC(OCC=CCO)[P]C + [CH3] (methyl radical); 3.316
C-O: C=C[CH]P(C)C + [O]CC=CCO; 3.040
C-O: C=CC([O])P(C)C + [CH2]C=CCO; 2.657
C-P: C=C[CH]OCC=CCO + C[P]C; 2.394

### C=CC(OCC=CCOC)C(=O)OC

C-H: [CH]=CC(OCC=CCOC)C(=O)OC + [H] (hydrogen atom); 4.855
C-H: C=[C]C(OCC=CCOC)C(=O)OC + [H] (hydrogen atom); 4.795
C-H: C=CC(OC[C]=CCOC)C(=O)OC + [H] (hydrogen atom); 4.764
C-H: C=CC(OCC=[C]COC)C(=O)OC + [H] (hydrogen atom); 4.699
C-H: [CH2]OC(=O)C(C=C)OCC=CCOC + [H] (hydrogen atom); 4.296
C-O: C=CC([C]=O)OCC=CCOC + C[O] (methoxy radical); 4.282
C-C: [CH2]OC(C=C)C(=O)OC + [CH]=CCOC; 4.282
C-C: [CH]=CCOC(C=C)C(=O)OC + [CH2]OC; 4.207
C-H: [CH2]OCC=CCOC(C=C)C(=O)OC + [H] (hydrogen atom); 4.147
C-C: [CH]=C (vinyl radical) + COCC=CCO[CH]C(=O)OC; 3.860
C-O: C=CC(OCC=CCOC)C([O])=O + [CH3] (methyl radical); 3.805
C-O: C=CC(OCC=CC[O])C(=O)OC + [CH3] (methyl radical); 3.605
C-H: C=CC(O[CH]C=CCOC)C(=O)OC + [H] (hydrogen atom); 3.537
C-H: C=CC(OCC=C[CH]OC)C(=O)OC + [H] (hydrogen atom); 3.496
C-H: C=C[C](OCC=CCOC)C(=O)OC + [H] (hydrogen atom); 3.420
C-O: C=CC([O])C(=O)OC + [CH2]C=CCOC; 3.164
C-C: C=C[CH]OCC=CCOC + CO[C]=O; 3.120
C-O: [CH2]C=CCOC(C=C)C(=O)OC + C[O] (methoxy radical); 3.061
C-O: C=C[CH]C(=O)OC + COCC=CC[O]; 2.800

### C=CC(OCC=CCl)C1CC1

C-H: [CH]=CC(OCC=CCl)C1CC1 + [H] (hydrogen atom); 4.830
C-H: C=[C]C(OCC=CCl)C1CC1 + [H] (hydrogen atom); 4.747
C-H: C=CC(OC[C]=CCl)C1CC1 + [H] (hydrogen atom); 4.742
C-H: C=CC(OCC=CCl)C1[CH]C1 + [H] (hydrogen atom); 4.732
C-H: C=CC(OCC=[C]Cl)C1CC1 + [H] (hydrogen atom); 4.702
C-H: C=CC(OCC=CCl)[C]1CC1 + [H] (hydrogen atom); 4.685
C-C: [CH2]OC(C=C)C1CC1 + [CH]=CCl; 4.285
C-C: [CH]=C (vinyl radical) + ClC=CCO[CH]C1CC1; 4.167
C-Cl: [CH]=CCOC(C=C)C1CC1 + [Cl] (chlorine atom); 4.143
C-C: C=C[CH]OCC=CCl + [CH]1CC1; 3.552
C-H: C=C[C](OCC=CCl)C1CC1 + [H] (hydrogen atom); 3.509
C-H: C=CC(O[CH]C=CCl)C1CC1 + [H] (hydrogen atom); 3.467
C-O: C=C[CH]C1CC1 + [O]CC=CCl; 3.102
C-O: C=CC([O])C1CC1 + [CH2]C=CCl; 3.049